Reaction energies (calculated, gas phase, 298.15 K, ±0.7 kcal/mol)

| reaction | heat of reaction (kcal/mol) | Gibbs energy of reaction (kcal/mol) |
| --- | --- | --- |
| C#CN1CCOC(NC(=O)CCl)C1 + hydrogen chloride (Cl) -> C#CN1CCOC(NC(C)=O)C1 + chlorine (ClCl) | 26.3 | 25.2 |
| C#CN1CCOC(NC=O)C1 + ethane (CC) -> C#CN1CCOC(NC(C)=O)C1 + methane (C) | -9.4 | -8.9 |
| C#CN1CCOC(O)C1Cl + hydrogen chloride (Cl) -> C#CN1CCOC(O)C1 + chlorine (ClCl) | 32.4 | 31.9 |
| C=CN1CCOC(O)C1 -> C#CN1CCOC(O)C1 + hydrogen ([H][H]) | 47.0 | 38.1 |
| C=CN1CCOC(OC(C)=O)C1 -> C#CN1CCOC(OC(C)=O)C1 + hydrogen ([H][H]) | 47.4 | 38.0 |
| C#CN1CCOC(OC(=O)CCl)C1 + hydrogen chloride (Cl) -> C#CN1CCOC(OC(C)=O)C1 + chlorine (ClCl) | 22.4 | 21.3 |
| C#CN1CCOC(OCCl)C1 + hydrogen chloride (Cl) -> C#CN1CCOC(OC)C1 + chlorine (ClCl) | 31.8 | 31.0 |
| C=CN1CCOC(OC)C1 -> C#CN1CCOC(OC)C1 + hydrogen ([H][H]) | 47.1 | 37.8 |
| C#CN1CCOC(Cl)(S(C)(=O)=O)C1 + hydrogen chloride (Cl) -> C#CN1CCOC(S(C)(=O)=O)C1 + chlorine (ClCl) | 29.3 | 28.4 |
| C#CN1CC(S(C)(=O)=O)OCC1Cl + hydrogen chloride (Cl) -> C#CN1CCOC(S(C)(=O)=O)C1 + chlorine (ClCl) | 31.2 | 30.5 |
| C#CN1CCOC(S(C)=O)C1 + water (O) -> C#CN1CCOC(SC)C1 + hydrogen peroxide (OO) | 50.2 | 48.6 |
| C=CN1CCOC(SC)C1 -> C#CN1CCOC(SC)C1 + hydrogen ([H][H]) | 47.6 | 38.2 |
| C=CN1CCOCC1 -> C#CN1CCOCC1 + hydrogen ([H][H]) | 47.0 | 37.7 |
| C#CN1CCOCC1Cl + hydrogen chloride (Cl) -> C#CN1CCOCC1 + chlorine (ClCl) | 31.7 | 31.1 |
| ClC1(N2CCOC(C3CC3)C2)CC1 + hydrogen chloride (Cl) -> C1CN(C2CC2)CC(C2CC2)O1 + chlorine (ClCl) | 33.1 | 32.4 |
| CCCC1CN(C2CC2)CCO1 -> C1CN(C2CC2)CC(C2CC2)O1 + hydrogen ([H][H]) | 36.4 | 28.7 |